# Enthalpies of isomers of C7H13N (calculated, gas phase, 298.15 K, ±1.5 kJ/mol)

isomer: enthalpy above the lowest of these (kJ/mol)
NC[C@H]1CC=CCC1: 0.0
NC[C@H]1C=CCCC1: 1.1
CN(C)C1=CCCC1: 38.6
CC(C)[C@H]1C=C(N)C1: 68.4
CC(C)[C@H]1C=C1CN: 195.0
CC[C@H]1C=C1N(C)C: 225.2